Distorted molecules, calculated positions (Å) and forces (eV/Å, ±0.009). Atoms in the order of the SMILES, hydrogens last

CN(/C=C\[C@H]1CO1)CCC(=O)O

Energy above the relaxed shape: 8.825 eV

Positions:
C1 1.984 -0.982 -2.017
N2 0.565 -1.006 -1.247
C3 0.877 -1.693 -0.082
C4 0.004 -1.826 1.062
C5 -0.965 -1.198 1.473
C6 -1.688 -0.738 2.699
O7 -1.316 0.412 1.721
C8 -0.004 0.215 -1.151
C9 0.519 1.454 -0.555
C10 -0.501 2.598 -0.678
O11 -1.573 2.653 -1.001
O12 -0.158 3.567 0.132
H13 1.654 -0.574 -3.070
H14 2.517 -1.981 -2.077
H15 2.554 -0.107 -1.560
H16 1.657 -2.273 0.226
H17 0.422 -2.310 2.094
H18 -1.950 -1.323 0.743
H19 -1.064 -0.958 3.494
H20 -2.907 -0.821 2.887
H21 -1.303 -0.027 -1.083
H22 -0.326 0.440 -2.414
H23 0.575 1.061 0.594
H24 1.346 1.839 -0.927
H25 -0.781 4.221 0.059

Forces:
C1 -2.125 2.193 -1.436
N2 6.630 -4.043 0.375
C3 -5.846 0.445 3.817
C4 13.424 -5.550 -1.465
C5 -18.214 7.793 0.165
C6 -1.834 0.815 -3.016
O7 0.815 -2.856 2.199
C8 -8.193 1.688 -6.881
C9 -4.253 -2.440 4.247
C10 5.496 -1.519 5.018
O11 -8.676 -1.514 -5.358
O12 5.699 0.093 1.849
H13 0.902 -1.126 1.764
H14 -0.913 1.399 0.362
H15 -0.211 -1.574 -0.429
H16 2.901 -1.339 -1.143
H17 0.433 0.199 -2.828
H18 2.225 0.051 0.948
H19 0.918 0.751 2.331
H20 3.548 -0.066 -0.703
H21 3.786 1.201 1.077
H22 1.382 -0.124 2.934
H23 0.218 2.049 -2.181
H24 4.372 1.104 -1.479
H25 -2.483 2.371 -0.168

Cc1cc(C=O)no1

Energy above the relaxed shape: 2.486 eV

Positions:
C1 0.859 0.826 2.029
C2 0.444 0.180 0.763
C3 -0.527 0.431 -0.149
C4 -0.344 -0.591 -1.115
C5 -1.097 -0.852 -2.355
O6 -2.309 0.038 -2.812
N7 0.652 -1.389 -0.809
O8 1.156 -0.905 0.382
H9 0.783 0.125 2.857
H10 0.221 1.681 2.232
H11 1.892 1.164 1.964
H12 -1.262 1.213 -0.151
H13 -0.747 -1.715 -2.940

Forces:
C1 0.014 0.019 0.007
C2 -0.110 0.091 -0.024
C3 0.067 0.073 0.158
C4 -1.252 0.502 -0.966
C5 -5.319 4.285 -1.559
O6 7.029 -5.107 2.708
N7 0.283 -0.285 0.020
O8 -0.065 -0.078 -0.176
H9 0.000 -0.013 0.007
H10 -0.001 -0.005 -0.007
H11 -0.006 -0.005 -0.002
H12 -0.019 -0.005 -0.026
H13 -0.620 0.529 -0.139

CC#CC(=O)CCC(=O)c1ccc(C)cc1

Energy above the relaxed shape: 10.550 eV

Positions:
C1 5.660 0.656 3.564
C2 4.715 0.565 2.619
C3 3.839 0.352 1.707
C4 2.903 0.203 0.610
O5 2.530 -1.010 0.318
C6 2.242 1.301 0.252
C7 0.896 1.081 -0.624
C8 -0.087 0.354 0.167
O9 -0.119 0.489 1.386
C10 -1.377 -0.049 -0.510
C11 -2.420 -0.588 0.248
C12 -3.660 -1.071 -0.202
C13 -3.624 -0.922 -1.773
C14 -4.922 -1.643 -2.370
C15 -2.822 -0.493 -2.332
C16 -1.570 0.015 -1.825
H17 5.481 0.291 4.429
H18 5.809 1.807 3.696
H19 6.717 0.332 3.183
H20 1.837 1.954 1.038
H21 3.011 1.747 -0.554
H22 1.021 0.259 -1.537
H23 0.586 1.903 -1.179
H24 -2.136 -0.656 1.335
H25 -4.270 -1.607 0.205
H26 -5.387 -2.437 -1.677
H27 -5.023 -1.957 -3.236
H28 -5.758 -0.785 -2.060
H29 -2.861 -0.399 -3.473
H30 -0.784 0.384 -2.418

Forces:
C1 6.784 5.366 -2.961
C2 -7.486 -2.170 -7.727
C3 4.400 0.935 3.438
C4 0.638 -9.937 3.671
O5 1.569 3.951 0.201
C6 -4.070 6.274 -6.323
C7 3.806 -4.925 -1.758
C8 -3.305 2.441 1.650
O9 0.706 -0.932 -0.241
C10 0.827 -0.625 0.280
C11 -2.122 -1.529 3.799
C12 10.822 7.432 -8.281
C13 -28.172 -16.619 19.742
C14 -1.840 5.192 11.562
C15 25.818 14.407 -20.412
C16 -0.549 -0.044 -0.233
H17 -1.294 -2.726 5.717
H18 0.021 -1.722 0.249
H19 -1.903 0.228 0.654
H20 1.264 0.025 -0.054
H21 -1.539 0.220 1.952
H22 0.645 1.963 2.022
H23 -0.836 1.798 -0.255
H24 -0.615 -0.046 -1.020
H25 -6.834 -5.512 4.889
H26 1.450 0.798 -0.799
H27 -0.280 -2.292 -8.431
H28 1.690 -1.913 -1.549
H29 -0.001 -0.320 1.395
H30 0.407 0.279 -1.174

S[SiH2]OCc1cccs1

Energy above the relaxed shape: 0.261 eV

Positions:
S1 0.049 2.580 -1.651
Si2 1.388 1.769 -0.240
O3 0.690 1.497 1.164
C4 -0.572 0.753 1.354
C5 -0.450 -0.595 0.666
C6 -1.063 -0.966 -0.480
C7 -0.732 -2.307 -0.863
C8 0.100 -2.879 0.047
S9 0.540 -1.877 1.304
H10 -0.061 3.737 -1.055
H11 2.462 2.707 0.093
H12 1.872 0.529 -0.884
H13 -0.709 0.684 2.413
H14 -1.335 1.291 0.903
H15 -1.720 -0.340 -1.023
H16 -1.129 -2.812 -1.723
H17 0.548 -3.896 -0.023

Forces:
S1 -0.151 -0.657 -0.796
Si2 0.715 -0.067 -0.818
O3 -1.603 -0.598 1.662
C4 3.012 -1.197 -0.564
C5 0.078 0.746 1.370
C6 0.327 -1.154 -0.234
C7 -0.338 0.548 0.253
C8 0.674 -2.244 -1.030
S9 -0.157 1.190 0.600
H10 -0.081 0.830 0.443
H11 0.102 0.021 -0.112
H12 0.030 0.129 -0.015
H13 -0.082 -0.080 0.481
H14 -1.525 1.033 -0.768
H15 -0.494 0.561 -0.417
H16 0.018 -0.070 -0.168
H17 -0.524 1.009 0.114

C=C=CCOC(F)(F)F

Energy above the relaxed shape: 4.145 eV

Positions:
C1 -0.550 3.153 0.081
C2 -0.314 1.928 0.529
C3 0.084 0.780 0.904
C4 0.448 -0.399 -0.004
O5 -0.525 -1.400 0.166
C6 -0.144 -2.574 -0.652
F7 1.054 -3.097 -0.013
F8 -0.256 -2.361 -1.677
F9 -1.252 -3.386 -0.179
H10 0.196 3.868 -0.195
H11 -1.488 3.440 -0.308
H12 0.188 0.550 1.907
H13 0.485 0.091 -1.042
H14 1.440 -0.703 0.261

Forces:
C1 0.264 -1.265 -0.219
C2 -0.242 3.220 -1.416
C3 0.586 -2.591 -0.687
C4 -0.516 3.175 -0.990
O5 1.797 -1.183 -1.142
C6 -1.682 -3.196 29.404
F7 -2.355 0.685 -2.857
F8 -0.111 3.271 -24.542
F9 2.429 -0.133 -1.193
H10 0.777 -0.008 0.347
H11 -1.247 0.073 0.166
H12 -0.048 -0.293 2.036
H13 -0.167 -1.201 0.947
H14 0.515 -0.552 0.146

COc1ccc([C@@H]2C=C[C@@H](C(N)=O)C=C2)cc1

Energy above the relaxed shape: 0.472 eV

Positions:
C1 0.844 5.604 -0.658
O2 1.526 4.430 -0.940
C3 0.882 3.263 -0.569
C4 1.581 2.080 -0.884
C5 0.937 0.831 -0.613
C6 -0.251 0.792 0.024
C7 -0.864 -0.606 0.364
C8 -0.051 -1.293 1.372
C9 0.528 -2.490 1.238
C10 0.339 -3.335 -0.001
C11 -0.270 -4.662 0.220
N12 -1.131 -4.766 1.286
O13 -0.081 -5.646 -0.475
C14 -0.484 -2.627 -1.065
C15 -1.040 -1.418 -0.895
C16 -0.937 1.955 0.289
C17 -0.368 3.214 0.018
H18 1.547 6.419 -1.004
H19 0.681 5.730 0.447
H20 -0.107 5.670 -1.182
H21 2.569 2.146 -1.367
H22 1.534 -0.048 -0.808
H23 -1.852 -0.377 0.772
H24 0.162 -0.720 2.276
H25 1.095 -2.915 2.014
H26 1.337 -3.599 -0.466
H27 -1.662 -5.591 1.401
H28 -1.396 -3.940 1.790
H29 -0.605 -3.131 -2.018
H30 -1.597 -1.010 -1.699
H31 -1.904 1.927 0.802
H32 -0.891 4.118 0.204

Forces:
C1 0.860 1.807 0.718
O2 -0.237 -1.379 0.239
C3 1.265 -0.090 -0.845
C4 -0.902 -0.736 0.080
C5 3.405 1.951 -0.764
C6 -1.992 -1.703 0.521
C7 -0.433 1.182 -1.162
C8 0.865 -0.155 1.025
C9 -1.065 0.117 -1.428
C10 1.415 0.915 -1.087
C11 -1.445 -2.120 0.981
N12 0.692 1.306 -0.141
O13 0.431 0.494 -0.330
C14 0.007 0.419 0.143
C15 0.821 -0.849 0.816
C16 -0.300 1.138 0.682
C17 -0.033 -0.965 -0.204
H18 -1.028 -0.765 0.389
H19 0.054 -0.078 -0.917
H20 -0.059 0.045 -0.064
H21 -0.689 -0.092 0.350
H22 -0.294 -0.288 -0.095
H23 -0.087 -0.088 0.131
H24 -0.142 -0.146 -0.095
H25 0.723 -0.332 0.898
H26 -0.848 0.422 0.514
H27 -0.329 -0.661 -0.052
H28 -0.038 -0.042 0.053
H29 0.018 -0.131 0.182
H30 -0.456 0.498 -0.523
H31 0.302 -0.074 -0.293
H32 -0.480 0.401 0.280

C=C[C@H]1CC[C@H](CC)C1

Energy above the relaxed shape: 8.042 eV

Positions:
C1 -2.225 -1.643 2.511
C2 -1.431 -1.424 1.391
C3 -0.383 -0.303 1.451
C4 1.087 -0.727 1.320
C5 1.831 0.195 0.401
C6 0.824 0.228 -0.652
C7 0.870 1.432 -1.742
C8 0.001 1.296 -2.942
C9 -0.599 0.180 -0.175
H10 -2.583 -0.660 3.233
H11 -2.948 -2.355 2.790
H12 -1.490 -2.322 0.912
H13 -0.567 0.412 1.981
H14 1.070 -1.741 0.899
H15 1.166 -0.773 2.594
H16 1.724 1.226 0.806
H17 2.614 0.022 0.072
H18 0.942 -0.829 -1.235
H19 1.967 1.245 -2.263
H20 0.966 2.311 -1.184
H21 0.186 2.066 -3.794
H22 0.015 0.472 -3.312
H23 -0.991 1.358 -2.873
H24 -1.399 -0.438 -0.644
H25 -1.040 1.321 0.074

Forces:
C1 -0.707 5.522 0.948
C2 -0.577 1.096 6.959
C3 0.306 -8.956 -11.907
C4 -1.039 -1.577 5.427
C5 -14.063 5.136 6.730
C6 -2.319 -1.448 -6.608
C7 4.726 -3.991 -0.855
C8 1.589 10.187 1.595
C9 -1.286 3.407 4.154
H10 1.827 -2.453 -1.711
H11 -0.473 -1.516 -0.732
H12 1.212 -1.855 -2.682
H13 -2.158 7.492 6.309
H14 0.331 0.072 0.473
H15 1.547 -0.213 -3.360
H16 0.901 -0.412 0.253
H17 13.248 -3.179 -4.739
H18 -0.074 2.282 0.735
H19 -2.097 0.860 1.425
H20 -0.446 1.634 0.450
H21 0.300 -1.180 1.527
H22 1.546 -9.970 -4.452
H23 -4.272 1.057 1.527
H24 1.060 0.696 -0.061
H25 0.919 -2.691 -1.404

N#CCCC(=O)COc1ccccc1

Energy above the relaxed shape: 0.402 eV

Positions:
N1 3.345 3.120 1.428
C2 3.121 2.356 0.594
C3 2.799 1.418 -0.474
C4 1.308 1.271 -0.673
C5 0.955 0.329 -1.733
O6 1.790 -0.258 -2.408
C7 -0.516 0.196 -2.139
O8 -1.382 0.527 -1.063
C9 -1.501 -0.381 -0.008
C10 -2.348 -0.003 0.987
C11 -2.485 -0.761 2.098
C12 -1.780 -2.006 2.240
C13 -0.943 -2.366 1.198
C14 -0.787 -1.537 0.102
H15 3.318 1.700 -1.400
H16 3.236 0.446 -0.228
H17 0.795 0.987 0.244
H18 0.844 2.284 -0.922
H19 -0.655 -0.811 -2.475
H20 -0.727 0.873 -2.919
H21 -2.882 0.931 0.899
H22 -3.183 -0.499 2.915
H23 -1.932 -2.644 3.053
H24 -0.354 -3.296 1.267
H25 -0.040 -1.856 -0.699

Forces:
N1 0.084 0.220 0.301
C2 -0.097 -0.085 -0.335
C3 0.641 -0.568 -0.224
C4 -0.651 2.109 0.586
C5 0.225 -0.702 -2.100
O6 -0.407 0.248 0.619
C7 0.545 -0.542 2.117
O8 -0.309 -0.430 0.281
C9 0.829 0.958 -1.850
C10 -1.000 1.462 0.385
C11 -0.235 -2.305 2.213
C12 -0.473 1.991 -1.746
C13 0.406 -0.898 0.872
C14 2.017 -1.243 -1.977
H15 -0.306 0.159 0.238
H16 -0.077 0.048 0.112
H17 0.075 -0.065 0.152
H18 0.487 -1.222 0.179
H19 -0.213 -0.575 -0.324
H20 -0.225 0.830 -0.857
H21 -0.037 0.043 -0.101
H22 0.505 0.099 -0.704
H23 -0.169 -0.639 1.148
H24 -0.421 0.596 -0.142
H25 -1.193 0.512 1.158